**Effects of one substituent (computed, isolated molecules, 298.15 K, from a machine-learned potential, ±3 kJ/mol)**

**Bond dissociation enthalpy**

substituent: molecule, product, bond dissociation enthalpy (kJ/mol)
benzyl: C#CCC(C)CCc1ccccc1, C#C[CH]C(C)CCc1ccccc1 + [H], 371.6
ethyl: C#CCC(C)CCC, C#C[CH]C(C)CCC + [H], 373.6
mercapto: C#CCC(C)CS, C#C[CH]C(C)CS + [H], 375.5
methoxycarbonyl: C#CCC(C)CC(=O)OC, C#C[CH]C(C)CC(=O)OC + [H], 376.7
carbamoyl: C#CCC(C)CC(N)=O, C#C[CH]C(C)CC(N)=O + [H], 376.9
acetyl: C#CCC(C)CC(C)=O, C#C[CH]C(C)CC(C)=O + [H], 377.1
dimethylamino: C#CCC(C)CN(C)C, C#C[CH]C(C)CN(C)C + [H], 377.1
cyano: C#CCC(C)CC#N, C#C[CH]C(C)CC#N + [H], 378.6

isopropenyl: C=C(C)CC(=O)CC(O)c1ccc(C#N)cc1, [CH2]C(=C)C + N#Cc1ccc(C(O)C[C]=O)cc1, 304.3
mercapto: N#Cc1ccc(C(O)CC(=O)CS)cc1, N#Cc1ccc(C(O)C[C]=O)cc1 + [CH2]S, 329.8
bromo: N#Cc1ccc(C(O)CC(=O)CBr)cc1, N#Cc1ccc(C(O)C[C]=O)cc1 + [CH2]Br, 345.4
fluoro: N#Cc1ccc(C(O)CC(=O)CF)cc1, N#Cc1ccc(C(O)C[C]=O)cc1 + [CH2]F, 353.0
difluoromethyl: N#Cc1ccc(C(O)CC(=O)CC(F)F)cc1, N#Cc1ccc(C(O)C[C]=O)cc1 + [CH2]C(F)F, 358.8
H: CC(=O)CC(O)c1ccc(C#N)cc1, [CH3] + N#Cc1ccc(C(O)C[C]=O)cc1, 361.5
aminomethyl: N#Cc1ccc(C(O)CC(=O)CCN)cc1, N#Cc1ccc(C(O)C[C]=O)cc1 + [CH2]CN, 365.8

**Hydrolysis of the C(=O)-N bond with O**

substituent: molecule, product, reaction enthalpy (kJ/mol)
methoxy: COC(NC(=O)c1ccccc1)S(C)(=O)=O, COC(N)S(C)(=O)=O + O=C(O)c1ccccc1, 2.9
fluoro: CS(=O)(=O)C(F)NC(=O)c1ccccc1, CS(=O)(=O)C(N)F + O=C(O)c1ccccc1, 3.5
methylthio: CSC(NC(=O)c1ccccc1)S(C)(=O)=O, CSC(N)S(C)(=O)=O + O=C(O)c1ccccc1, 8.8
amino: CS(=O)(=O)C(N)NC(=O)c1ccccc1, CS(=O)(=O)C(N)N + O=C(O)c1ccccc1, 10.4
ethynyl: C#CC(NC(=O)c1ccccc1)S(C)(=O)=O, C#CC(N)S(C)(=O)=O + O=C(O)c1ccccc1, 10.7
mercapto: CS(=O)(=O)C(S)NC(=O)c1ccccc1, CS(=O)(=O)C(N)S + O=C(O)c1ccccc1, 11.7
formyl: CS(=O)(=O)C(C=O)NC(=O)c1ccccc1, CS(=O)(=O)C(N)C=O + O=C(O)c1ccccc1, 17.8
carboxy: CS(=O)(=O)C(NC(=O)c1ccccc1)C(=O)O, CS(=O)(=O)C(N)C(=O)O + O=C(O)c1ccccc1, 19.5